**Computed bond dissociation enthalpy by substituent (gas phase, 298.15 K, machine-learned potential, ±2 kJ/mol)**

| substituent | molecule | product | bond dissociation enthalpy (kJ/mol) |
| --- | --- | --- | --- |
| tert-butyl | COC(=O)c1ccc(C(C)(C)C)o1 | COC(=O)c1c[c]c(C(C)(C)C)o1 + [H] | 501.2 |
| isopropyl | COC(=O)c1ccc(C(C)C)o1 | COC(=O)c1c[c]c(C(C)C)o1 + [H] | 501.6 |
| aminomethyl | COC(=O)c1ccc(CN)o1 | COC(=O)c1c[c]c(CN)o1 + [H] | 502.2 |
| ethyl | CCc1ccc(C(=O)OC)o1 | CCc1[c]cc(C(=O)OC)o1 + [H] | 502.4 |
| methyl | COC(=O)c1ccc(C)o1 | COC(=O)c1c[c]c(C)o1 + [H] | 502.4 |
| vinyl | C=Cc1ccc(C(=O)OC)o1 | C=Cc1[c]cc(C(=O)OC)o1 + [H] | 502.9 |
| H | 2-methoxycarbonylfuran (COC(=O)c1ccco1) | COC(=O)c1c[c]co1 + [H] | 503.3 |
| dimethylamino | COC(=O)c1ccc(N(C)C)o1 | COC(=O)c1c[c]c(N(C)C)o1 + [H] | 503.9 |
| mercapto | COC(=O)c1ccc(S)o1 | COC(=O)c1c[c]c(S)o1 + [H] | 504.2 |
| benzyl | COC(=O)c1ccc(Cc2ccccc2)o1 | COC(=O)c1c[c]c(Cc2ccccc2)o1 + [H] | 504.9 |
| acetoxy | COC(=O)c1ccc(OC(C)=O)o1 | COC(=O)c1c[c]c(OC(C)=O)o1 + [H] | 507.1 |
| acetyl | COC(=O)c1ccc(C(C)=O)o1 | COC(=O)c1c[c]c(C(C)=O)o1 + [H] | 507.4 |
| cyano | COC(=O)c1ccc(C#N)o1 | COC(=O)c1c[c]c(C#N)o1 + [H] | 507.7 |
| formyl | COC(=O)c1ccc(C=O)o1 | COC(=O)c1c[c]c(C=O)o1 + [H] | 507.9 |
| chloro | COC(=O)c1ccc(Cl)o1 | COC(=O)c1c[c]c(Cl)o1 + [H] | 508.6 |
| carbamoyl | COC(=O)c1ccc(C(N)=O)o1 | COC(=O)c1c[c]c(C(N)=O)o1 + [H] | 508.6 |
| acetamido | COC(=O)c1ccc(NC(C)=O)o1 | COC(=O)c1c[c]c(NC(C)=O)o1 + [H] | 509.6 |
| hydroxy | COC(=O)c1ccc(O)o1 | COC(=O)c1c[c]c(O)o1 + [H] | 509.8 |
| methylsulfonyl | COC(=O)c1ccc(S(C)(=O)=O)o1 | COC(=O)c1c[c]c(S(C)(=O)=O)o1 + [H] | 510.6 |
| nitro | COC(=O)c1ccc([N+](=O)[O-])o1 | COC(=O)c1c[c]c([N+](=O)[O-])o1 + [H] | 512.1 |

| substituent | molecule | product | bond dissociation enthalpy (kJ/mol) |
| --- | --- | --- | --- |
| acetyl | CC(=O)COC(=O)C(N)C(F)(F)F | CC(=O)COC(=O)[CH]C(F)(F)F + [NH2] | 357.5 |
| carboxy | NC(C(=O)OCC(=O)O)C(F)(F)F | [NH2] + O=C(O)COC(=O)[CH]C(F)(F)F | 358.0 |
| methoxycarbonyl | COC(=O)COC(=O)C(N)C(F)(F)F | COC(=O)COC(=O)[CH]C(F)(F)F + [NH2] | 358.0 |
| nitro | NC(C(=O)OC[N+](=O)[O-])C(F)(F)F | [NH2] + O=C([CH]C(F)(F)F)OC[N+](=O)[O-] | 358.0 |
| chloro | NC(C(=O)OCCl)C(F)(F)F | [NH2] + O=C([CH]C(F)(F)F)OCCl | 358.2 |
| cyano | N#CCOC(=O)C(N)C(F)(F)F | N#CCOC(=O)[CH]C(F)(F)F + [NH2] | 358.4 |
| acetamido | CC(=O)NCOC(=O)C(N)C(F)(F)F | CC(=O)NCOC(=O)[CH]C(F)(F)F + [NH2] | 358.4 |
| trifluoromethyl | NC(C(=O)OCC(F)(F)F)C(F)(F)F | [NH2] + O=C([CH]C(F)(F)F)OCC(F)(F)F | 358.5 |
| ethynyl | C#CCOC(=O)C(N)C(F)(F)F | C#CCOC(=O)[CH]C(F)(F)F + [NH2] | 358.5 |
| H | COC(=O)C(N)C(F)(F)F | COC(=O)[CH]C(F)(F)F + [NH2] | 358.8 |
| methyl | CCOC(=O)C(N)C(F)(F)F | CCOC(=O)[CH]C(F)(F)F + [NH2] | 359.1 |
| vinyl | C=CCOC(=O)C(N)C(F)(F)F | C=CCOC(=O)[CH]C(F)(F)F + [NH2] | 359.2 |
| benzyl | NC(C(=O)OCCc1ccccc1)C(F)(F)F | [NH2] + O=C([CH]C(F)(F)F)OCCc1ccccc1 | 359.6 |
| phenyl | NC(C(=O)OCc1ccccc1)C(F)(F)F | [NH2] + O=C([CH]C(F)(F)F)OCc1ccccc1 | 359.6 |
| methylsulfonyl | CS(=O)(=O)COC(=O)C(N)C(F)(F)F | CS(=O)(=O)COC(=O)[CH]C(F)(F)F + [NH2] | 359.6 |
| dimethylamino | CN(C)COC(=O)C(N)C(F)(F)F | CN(C)COC(=O)[CH]C(F)(F)F + [NH2] | 359.8 |
| ethyl | CCCOC(=O)C(N)C(F)(F)F | CCCOC(=O)[CH]C(F)(F)F + [NH2] | 360.2 |
| isopropyl | CC(C)COC(=O)C(N)C(F)(F)F | CC(C)COC(=O)[CH]C(F)(F)F + [NH2] | 360.4 |
| carbamoyl | NC(=O)COC(=O)C(N)C(F)(F)F | NC(=O)COC(=O)[CH]C(F)(F)F + [NH2] | 363.0 |
| methylthio | CSCOC(=O)C(N)C(F)(F)F | CSCOC(=O)[CH]C(F)(F)F + [NH2] | 364.3 |

| substituent | molecule | product | bond dissociation enthalpy (kJ/mol) |
| --- | --- | --- | --- |
| vinyl | C=CC(Br)CC | C=C[CH]CC + [Br] | 241.5 |
| 4-nitrophenyl | CCC(Br)c1ccc([N+](=O)[O-])cc1 | CC[CH]c1ccc([N+](=O)[O-])cc1 + [Br] | 241.6 |
| 4-cyanophenyl | CCC(Br)c1ccc(C#N)cc1 | CC[CH]c1ccc(C#N)cc1 + [Br] | 243.1 |
| 4-(trifluoromethyl)phenyl | CCC(Br)c1ccc(C(F)(F)F)cc1 | CC[CH]c1ccc(C(F)(F)F)cc1 + [Br] | 247.0 |
| 4-fluorophenyl | CCC(Br)c1ccc(F)cc1 | CC[CH]c1ccc(F)cc1 + [Br] | 249.2 |
| formyl | CCC(Br)C=O | CC[CH]C=O + [Br] | 253.2 |
| nitro | CCC(Br)[N+](=O)[O-] | CC[CH][N+](=O)[O-] + [Br] | 262.6 |
| carbamoyl | CCC(Br)C(N)=O | CC[CH]C(N)=O + [Br] | 272.1 |
| acetamido | CCC(Br)NC(C)=O | CC[CH]NC(C)=O + [Br] | 277.1 |
| dimethylphosphino | CCC(Br)P(C)C | CC[CH]P(C)C + [Br] | 284.0 |
| trifluoromethoxy | CCC(Br)OC(F)(F)F | CC[CH]OC(F)(F)F + [Br] | 286.3 |
| phenoxy | CCC(Br)Oc1ccccc1 | CC[CH]Oc1ccccc1 + [Br] | 291.6 |
| difluoromethyl | CCC(Br)C(F)F | CC[CH]C(F)F + [Br] | 293.3 |
| cyclopropyl | CCC(Br)C1CC1 | CC[CH]C1CC1 + [Br] | 295.3 |
| fluoro | CCC(F)Br | CC[CH]F + [Br] | 296.5 |
| cyanomethyl | CCC(Br)CC#N | CC[CH]CC#N + [Br] | 297.2 |
| tert-butyl | CCC(Br)C(C)(C)C | CC[CH]C(C)(C)C + [Br] | 297.9 |
| H | CCCBr | [CH2]CC + [Br] | 298.8 |
| fluoromethyl | CCC(Br)CF | CC[CH]CF + [Br] | 299.2 |